# Computed geometry (gas phase, Å, at the energy minimum)

## C#C[C@]1(S(N)(=O)=O)C[C@H](F)[C@@H](NN)[C@](OC)(C(C)=O)C1, C11H18FN3O4S

Rotational constants (GHz): 0.469, 0.267, 0.241

38
C11H18FN3O4S
F 2.273 1.071 -0.449
O 0.027 2.174 -1.832
C -1.953 2.299 -0.516
O -1.387 -0.075 3.580
C -0.893 -0.307 0.616
H 1.044 0.757 4.344
H 2.699 -0.861 -0.753
H 0.728 3.678 2.186
C 1.561 -0.628 1.044
H 0.955 -0.016 -2.296
H -2.656 -0.784 -3.304
C -0.633 0.087 -0.836
C 0.439 1.465 1.784
H -2.845 1.692 -0.668
H -1.032 -1.389 0.634
C 1.869 -0.255 -0.392
H 1.428 -1.708 1.092
H -2.064 3.267 -0.996
H 1.718 -3.417 -2.114
O -1.743 -0.498 -1.535
O -0.066 -2.116 3.035
H 1.865 -0.703 4.079
C 0.275 0.031 1.556
H -1.826 2.441 0.556
N 0.560 -1.941 -1.468
C 0.698 -0.492 -1.345
H -0.374 -2.154 -1.794
C -0.746 1.608 -1.094
C 0.593 2.637 2.019
N 0.979 -0.244 4.226
H -0.908 -0.506 -3.451
H 1.241 -2.415 -3.319
H -1.811 0.153 0.972
S -0.175 -0.700 3.170
N 1.558 -2.449 -2.355
H -1.992 0.851 -3.114
H 2.412 -0.344 1.663
C -1.817 -0.209 -2.925

## C#C[C@]1(S(N)(=O)=O)C[C@H](F)[C@@H](NN)[C@@](OC)(C(C)=O)C1, C11H18FN3O4S

Rotational constants (GHz): 0.507, 0.252, 0.237

38
C11H18FN3O4S
N 3.361 0.204 -0.125
C -2.179 2.170 1.442
H 1.257 -1.264 -3.438
C -1.466 -0.297 0.717
H 2.563 -2.227 -2.697
C 0.516 0.037 -0.957
C 1.072 0.678 0.326
C -0.974 -0.371 -0.745
C -1.847 1.058 1.116
N -3.480 -1.113 2.320
H 2.648 -0.437 -2.771
H 1.720 -0.995 1.549
H 3.749 -0.184 0.728
C 0.162 2.219 -1.896
S -2.989 -1.288 0.767
O -3.924 -0.661 -0.109
H 4.116 0.626 -0.647
C -0.426 -0.921 1.653
H -0.322 -1.966 1.372
H -4.242 -0.459 2.415
N 2.404 1.227 0.142
H 0.843 2.792 -1.266
H -1.106 -1.400 -1.079
O 1.250 -2.187 -0.564
C 1.302 -1.240 -1.319
C 2.002 -1.300 -2.642
H -0.842 2.245 -1.465
F 1.151 0.574 2.656
H 2.644 1.739 0.984
H -3.656 -2.010 2.747
H 0.131 2.662 -2.887
C 0.935 -0.243 1.534
O -2.624 -2.659 0.605
H -1.599 0.264 -1.367
H 0.441 1.539 0.552
H -0.758 -0.858 2.688
H -2.462 3.151 1.734
O 0.631 0.895 -2.073

## FC(F)(F)c1ccc([C@H]2C[C@H]2/C=C/CCl)cc1, C13H12ClF3

Rotational constants (GHz): 0.537, 0.209, 0.163

29
C13H12ClF3
C -0.363 2.100 -0.099
C -1.370 2.212 -1.051
H -0.101 -4.286 2.486
H 2.775 -0.603 1.918
C 1.778 -0.237 1.716
H 0.401 1.264 2.577
H -0.281 -0.932 1.473
H -0.525 -0.409 -3.027
C 1.695 0.978 0.808
C -1.423 1.309 -2.105
H -2.113 2.992 -0.970
C 0.531 0.196 -1.261
C -2.479 1.442 -3.160
H -1.081 -3.140 1.547
C -0.472 0.298 -2.212
C 0.737 -1.272 1.636
H 2.161 1.625 2.885
H 2.654 1.341 0.463
C 1.428 1.123 2.272
C 0.974 -2.582 1.738
H 1.984 -2.947 1.883
F -3.560 2.090 -2.713
C -0.102 -3.600 1.644
C 0.598 1.095 -0.193
Cl 0.130 -4.633 0.187
H -0.322 2.799 0.724
F -2.030 2.124 -4.225
F -2.886 0.250 -3.611
H 1.259 -0.600 -1.329

## FC(F)(F)c1ccc([C@H]2C[C@H]2/C=C\CCl)cc1, C13H12ClF3

Rotational constants (GHz): 0.688, 0.195, 0.167

29
C13H12ClF3
C 0.521 -1.946 2.080
H -1.192 1.831 1.925
C 1.185 -2.516 1.002
H -0.305 -0.825 -1.523
C -1.922 1.693 1.140
C -0.173 2.878 -2.859
H -2.098 2.218 -1.003
C -0.447 -0.974 1.854
F 2.393 -4.385 0.233
H -1.221 3.092 -2.681
C 0.886 -2.119 -0.298
H -2.728 0.070 -0.101
H -0.968 -0.530 2.692
F 3.469 -2.924 1.386
C -1.408 1.818 -0.275
C 0.576 2.559 -1.616
C -1.802 0.463 0.298
C 0.021 2.097 -0.490
H 0.753 -2.262 3.086
H 0.273 3.703 -3.404
F 2.063 -4.229 2.357
C -0.081 -1.149 -0.515
C 2.273 -3.518 1.244
Cl -0.141 1.475 -3.995
H 1.408 -2.565 -1.133
H -2.907 2.074 1.358
H 1.652 2.673 -1.660
H 0.679 1.863 0.339
C -0.758 -0.566 0.559

## CC[C@H]1C[C@H]1CF, C6H11F

Rotational constants (GHz): 2.948, 2.370, 1.487

18
C6H11F
C 1.130 -0.716 -0.052
C -1.213 0.462 -0.368
H -1.458 -1.735 -0.186
F -0.716 1.806 1.523
H 0.312 0.128 -1.890
C 2.131 0.393 0.246
C -0.004 -0.245 -0.924
H -1.865 -1.085 -1.838
H 0.739 -1.126 0.881
H -1.626 1.250 -0.983
H -1.030 -0.173 1.675
H 1.633 -1.545 -0.556
C -1.402 0.670 1.094
H 2.960 0.025 0.850
C -1.333 -0.941 -0.911
H -2.454 0.827 1.334
H 1.651 1.210 0.782
H 2.544 0.795 -0.679